# Conformers, computed (gas phase, atoms numbered as in the SMILES, hydrogens last, machine-learned potential, ±0.004 eV)

## CS(=O)(=O)NCC(F)(F)F

| conformer | shape | ΔE (eV) |
| --- | --- | --- |
| 1 | C1-S2-N5-C6 -100°; S2-N5-C6-C7 114°; N5-C6-C7-F8 -61° | 0.000 |
| 2 | C1-S2-N5-C6 -113°; S2-N5-C6-C7 -96°; N5-C6-C7-F8 -58° | 0.068 |
| 3 | C1-S2-N5-C6 72°; S2-N5-C6-C7 146°; N5-C6-C7-F8 177° | 0.086 |

## CS(=O)(=O)NCC(N)=O

| conformer | shape | ΔE (eV) |
| --- | --- | --- |
| 1 | C1-S2-N5-C6 -91°; S2-N5-C6-C7 -92°; N5-C6-C7-N8 48°; C6-C7-N8-H16 175°; hydrogen bond N8-H···O4 2.04 Å | 0.000 |
| 2 | C1-S2-N5-C6 -69°; S2-N5-C6-C7 94°; N5-C6-C7-N8 -171°; C6-C7-N8-H16 -175° | 0.007 |
| 3 | C1-S2-N5-C6 -67°; S2-N5-C6-C7 -140°; N5-C6-C7-N8 19°; C6-C7-N8-H16 6° | 0.037 |
| 4 | C1-S2-N5-C6 102°; S2-N5-C6-C7 138°; N5-C6-C7-N8 176°; C6-C7-N8-H16 174°; hydrogen bond N5-H···O9 2.10 Å | 0.037 |
| 5 | C1-S2-N5-C6 139°; S2-N5-C6-C7 82°; N5-C6-C7-N8 -13°; C6-C7-N8-H16 -15°; hydrogen bond N8-H···O3 2.18 Å | 0.041 |

## CS(=O)(=O)NCC=O

| conformer | shape | ΔE (eV) |
| --- | --- | --- |
| 1 | C1-S2-N5-C6 -99°; S2-N5-C6-C7 -140°; N5-C6-C7-O8 4° | 0.000 |
| 2 | C1-S2-N5-C6 70°; S2-N5-C6-C7 -97°; N5-C6-C7-O8 0° | 0.004 |
| 3 | C1-S2-N5-C6 -110°; S2-N5-C6-C7 78°; N5-C6-C7-O8 0° | 0.023 |
| 4 | C1-S2-N5-C6 100°; S2-N5-C6-C7 68°; N5-C6-C7-O8 -174° | 0.085 |

## CS(=O)(=O)NCCN

| conformer | shape | ΔE (eV) |
| --- | --- | --- |
| 1 | C1-S2-N5-C6 -98°; S2-N5-C6-C7 -88°; N5-C6-C7-N8 -57°; C6-C7-N8-H17 160° | 0.000 |
| 2 | C1-S2-N5-C6 -96°; S2-N5-C6-C7 -172°; N5-C6-C7-N8 57°; C6-C7-N8-H17 74° | 0.014 |
| 3 | C1-S2-N5-C6 -68°; S2-N5-C6-C7 -174°; N5-C6-C7-N8 -59°; C6-C7-N8-H17 -78° | 0.022 |
| 4 | C1-S2-N5-C6 104°; S2-N5-C6-C7 79°; N5-C6-C7-N8 50°; C6-C7-N8-H17 146° | 0.044 |
| 5 | C1-S2-N5-C6 -118°; S2-N5-C6-C7 -92°; N5-C6-C7-N8 59°; C6-C7-N8-H17 50° | 0.073 |